Conformers (computed, gas phase, atoms numbered as in the SMILES, hydrogens last, machine-learned potential, ±0.1 kcal/mol):

NC(=O)c1cccc(/N=N/[C@H]2CCO[C@@H](OC(F)(F)F)C2)c1:

| conformer | shape | energy above the lowest (kcal/mol) |
| --- | --- | --- |
| 1 | H23-N1-C2-O3 -161°; N1-C2-C4-C5 -163°; C7-C8-N9-N10 169°; N9-N10-C11-C12 118°; O14-C15-O16-C17 -93°; N10 on C11 equatorial; O16 on C15 equatorial | 0.00 |
| 2 | H23-N1-C2-O3 -161°; N1-C2-C4-C5 -163°; C7-C8-N9-N10 4°; N9-N10-C11-C12 124°; O14-C15-O16-C17 -93°; N10 on C11 equatorial; O16 on C15 equatorial | 0.12 |
| 3 | H23-N1-C2-O3 9°; N1-C2-C4-C5 -18°; C7-C8-N9-N10 0°; N9-N10-C11-C12 120°; O14-C15-O16-C17 -65°; N10 on C11 equatorial; O16 on C15 equatorial | 0.62 |
| 4 | H23-N1-C2-O3 -159°; N1-C2-C4-C5 21°; C7-C8-N9-N10 -177°; N9-N10-C11-C12 115°; O14-C15-O16-C17 -91°; N10 on C11 equatorial; O16 on C15 equatorial | 0.63 |
| 5 | H23-N1-C2-O3 -9°; N1-C2-C4-C5 -164°; C7-C8-N9-N10 -180°; N9-N10-C11-C12 -121°; O14-C15-O16-C17 -65°; N10 on C11 equatorial; O16 on C15 equatorial | 1.06 |

NC(=O)c1cccc(/N=N/c2cccnc2)n1:

| conformer | shape | energy above the lowest (kcal/mol) |
| --- | --- | --- |
| 1 | H18-N1-C2-O3 179°; N1-C2-C4-C5 -179°; C7-C8-N9-N10 -13°; N9-N10-C11-C12 -3° | 0.00 |
| 2 | H18-N1-C2-O3 180°; N1-C2-C4-C5 -179°; C7-C8-N9-N10 -17°; N9-N10-C11-C12 168° | 0.90 |
| 3 | H18-N1-C2-O3 0°; N1-C2-C4-C5 -179°; C7-C8-N9-N10 162°; N9-N10-C11-C12 -5° | 1.04 |
| 4 | H18-N1-C2-O3 1°; N1-C2-C4-C5 180°; C7-C8-N9-N10 -162°; N9-N10-C11-C12 -168° | 1.69 |

NC(=O)c1cccc(NS(=O)(=O)c2ccccc2)c1:

| conformer | shape | energy above the lowest (kcal/mol) |
| --- | --- | --- |
| 1 | H20-N1-C2-O3 -165°; N1-C2-C4-C5 -166°; C7-C8-N9-S10 -121°; C8-N9-S10-O11 -58°; N9-S10-C13-C14 -87° | 0.00 |
| 2 | H20-N1-C2-O3 -160°; N1-C2-C4-C5 19°; C7-C8-N9-S10 65°; C8-N9-S10-O11 171°; N9-S10-C13-C14 -88° | 0.03 |
| 3 | H20-N1-C2-O3 9°; N1-C2-C4-C5 -20°; C7-C8-N9-S10 -66°; C8-N9-S10-O11 -172°; N9-S10-C13-C14 -90° | 0.03 |
| 4 | H20-N1-C2-O3 -161°; N1-C2-C4-C5 16°; C7-C8-N9-S10 -65°; C8-N9-S10-O11 -171°; N9-S10-C13-C14 -88° | 0.11 |
| 5 | H20-N1-C2-O3 -157°; N1-C2-C4-C5 -153°; C7-C8-N9-S10 80°; C8-N9-S10-O11 -60°; N9-S10-C13-C14 86° | 0.30 |

NC(=O)c1cccc(O[C@H]2CCNC2)c1:

| conformer | shape | energy above the lowest (kcal/mol) |
| --- | --- | --- |
| 1 | H16-N1-C2-O3 9°; N1-C2-C4-C5 -19°; C7-C8-O9-C10 -179°; C8-O9-C10-C11 74° | 0.00 |
| 2 | H16-N1-C2-O3 9°; N1-C2-C4-C5 -15°; C7-C8-O9-C10 -177°; C8-O9-C10-C11 173° | 1.09 |
| 3 | H16-N1-C2-O3 -10°; N1-C2-C4-C5 21°; C7-C8-O9-C10 -3°; C8-O9-C10-C11 76° | 1.76 |
| 4 | H16-N1-C2-O3 -160°; N1-C2-C4-C5 -160°; C7-C8-O9-C10 -3°; C8-O9-C10-C11 78° | 1.79 |
| 5 | H16-N1-C2-O3 -157°; N1-C2-C4-C5 -159°; C7-C8-O9-C10 180°; C8-O9-C10-C11 76° | 1.97 |

NC(=O)c1cccc(Oc2cc(S(=O)(=O)c3nnn[nH]3)[nH]n2)c1:

| conformer | shape | energy above the lowest (kcal/mol) |
| --- | --- | --- |
| 1 | H24-N1-C2-O3 9°; N1-C2-C4-C5 159°; C7-C8-O9-C10 -132°; C8-O9-C10-C11 -167°; C11-C12-S13-O14 -25° | 0.00 |
| 2 | H24-N1-C2-O3 -9°; N1-C2-C4-C5 -157°; C7-C8-O9-C10 137°; C8-O9-C10-C11 169°; C11-C12-S13-O14 25° | 0.02 |
| 3 | H24-N1-C2-O3 159°; N1-C2-C4-C5 -20°; C7-C8-O9-C10 56°; C8-O9-C10-C11 -174°; C11-C12-S13-O14 -26° | 0.32 |
| 4 | H24-N1-C2-O3 161°; N1-C2-C4-C5 -16°; C7-C8-O9-C10 -129°; C8-O9-C10-C11 -158°; C11-C12-S13-O14 25° | 0.36 |
| 5 | H24-N1-C2-O3 -160°; N1-C2-C4-C5 19°; C7-C8-O9-C10 -53°; C8-O9-C10-C11 171°; C11-C12-S13-O14 -159° | 0.43 |

NC(=O)c1cccc([N+](=O)[O-])c1C(N)=O:

| conformer | shape | energy above the lowest (kcal/mol) |
| --- | --- | --- |
| 1 | H16-N1-C2-O3 5°; N1-C2-C4-C5 -137°; C7-C8-N9-O10 20°; C8-C12-C13-N14 -101°; C12-C13-N14-H21 174°; hydrogen bond N1-H···O15 2.13 Å | 0.00 |
| 2 | H16-N1-C2-O3 6°; N1-C2-C4-C5 -57°; C7-C8-N9-O10 -138°; C8-C12-C13-N14 -127°; C12-C13-N14-H21 -19°; hydrogen bond N14-H···O3 2.04 Å | 2.41 |